# Electron affinities of radicals (calculated, gas phase, 298.15 K, machine-learned potential, ±0.02 eV)

| radical | anion | electron affinity (eV) |
| --- | --- | --- |
| [O]C(=O)CC#CCCO | O=C([O-])CC#CCCO | 4.004 |
| O=C(O)[CH]C#CCCO | O=C(O)[CH-]C#CCCO | 2.238 |
| C1CC2=N[N]N=C2C1 | C1Cc2n[n-]nc2C1 | 3.073 |
| [S]c1cc(C2CC2)on1 | [S-]c1cc(C2CC2)on1 | 2.651 |
| [C]#CCC(C)C(F)(F)F | [C-]#CCC(C)C(F)(F)F | 3.222 |
| [O]CN(O)c1cnoc1 | [O-]CN(O)c1cnoc1 | 3.226 |
| [O]N(CO)c1cnoc1 | [O-]N(CO)c1cnoc1 | 1.721 |
| [NH]CCNC(=O)OCF | [NH-]CCNC(=O)OCF | 1.536 |
| NCC[N]C(=O)OCF | NCC[N-]C(=O)OCF | 3.186 |